Enthalpies of isomers, calculated (gas phase, 298.15 K)

**C20H28O3 (±1.4 kJ/mol)**

| isomer | enthalpy above the lowest of these (kJ/mol) |
| --- | --- |
| O=C(CCO[C@H]1CC[C@H]2CCCC[C@@H]2CCO1)c1ccccc1 | 0.0 |
| O=C(CCO[C@H]1CC[C@@H]2CCCC[C@H]2CCO1)c1ccccc1 | 11.0 |
| O=C(CCO[C@H]1CC[C@@H]2CCCC[C@@H]2CCO1)c1ccccc1 | 11.3 |
| O=C(CCO[C@H]1CC[C@H]2CCCC[C@H]2CCO1)c1ccccc1 | 21.7 |

**C7H7N3O3 (±2 kJ/mol)**

| isomer | enthalpy above the lowest of these (kJ/mol) |
| --- | --- |
| CC(=O)Nc1nccc(C(=O)O)n1 | 0.0 |
| CC(=O)Nc1cnc(C(=O)O)nc1 | 41.5 |
| COC(=O)c1nccc(C(N)=O)n1 | 58.6 |
| COC(=O)c1cnc(C(N)=O)cn1 | 68.5 |
| COC(=O)c1cnnc(C(N)=O)c1 | 133.4 |
| N#Cn1cc(C(=O)O)c(N)c1CO | 150.8 |
| Nc1c(C(=O)O)ccnc1/C=N/O | 169.8 |
| Nc1ccnc(/C=N\O)c1C(=O)O | 192.9 |
| NC(=O)Nc1ccc([N+](=O)[O-])cc1 | 274.5 |
| C#C[C@H](NC)OC(=O)c1conn1 | 477.5 |
| Nc1ccc(/C=N/O)c([N+](=O)[O-])c1 | 509.7 |
| O=[N+]([O-])/C(Cc1ccncc1)=N/O | 555.9 |

**C4H4FNO3 (±0.8 kJ/mol)**

| isomer | enthalpy above the lowest of these (kJ/mol) |
| --- | --- |
| O=C1NC(=O)[C@H](F)[C@H]1O | 0.0 |
| O=C1NC(=O)[C@@H](F)[C@H]1O | 11.9 |

**C9H12F3N5O2 (±3 kJ/mol)**

| isomer | enthalpy above the lowest of these (kJ/mol) |
| --- | --- |
| C[C@]1(OC(=O)Nc2cn[nH]n2)CCN[C@H]1C(F)(F)F | 0.0 |
| C=CN[C@H](NN)c1ncc(CO)nc1OC(F)(F)F | 174.1 |

**C10H20BrN (±0.9 kJ/mol)**

| isomer | enthalpy above the lowest of these (kJ/mol) |
| --- | --- |
| CC(C)(C)[C@H]1CC[C@H](Br)[C@@H](N)C1 | 0.0 |
| CC(C)(C)[C@H]1CC[C@@H](Br)[C@@H](N)C1 | 2.6 |
| CC(C)(C)[C@H]1CC[C@H](Br)[C@H](N)C1 | 5.2 |

**C10H9F3O3 (±1.1 kJ/mol)**

| isomer | enthalpy above the lowest of these (kJ/mol) |
| --- | --- |
| COc1ccc([C@H]2O[C@@H]2OC(F)(F)F)cc1 | 0.0 |
| COc1ccc([C@H]2O[C@H]2OC(F)(F)F)cc1 | 3.8 |